**Geometry (calculated, gas phase, Å, at the energy minimum)**

S/C=C/C=C\C=C/CCl, C7H9ClS:

Rotational constants (GHz): 5.167, 0.265, 0.260

18
S/C=C/C=C\C=C/CCl
H 1.290 0.499 2.892
Cl 2.223 -1.510 3.675
H -0.480 -1.993 2.443
C 0.327 0.971 -0.953
H -2.170 -0.711 -3.840
C 0.854 -0.442 3.203
C 0.522 0.521 0.307
C 0.034 -1.088 2.146
C -0.543 0.391 -1.952
S -1.662 0.345 -4.487
C -0.667 0.925 -3.179
H 1.213 1.077 0.925
H 0.279 -0.287 4.111
H -0.759 -1.226 0.239
C -0.111 -0.647 0.884
H -1.110 -0.498 -1.704
H 0.871 1.856 -1.261
H -0.110 1.815 -3.447

S/C=C/C=C/C=C/Oc1ccccc1, C12H12OS:

Rotational constants (GHz): 3.314, 0.130, 0.126

26
S/C=C/C=C/C=C/Oc1ccccc1
H -3.061 -0.096 -3.447
C 0.520 0.195 2.854
H -0.346 -0.848 0.596
C 0.469 -0.343 0.090
H -0.161 1.007 -3.650
H 1.656 -0.413 5.995
S -3.780 0.790 -6.187
C 0.365 0.150 -1.149
C 1.593 -0.324 2.140
H 3.568 -1.306 4.696
H -1.691 -0.465 -1.445
H 1.220 0.647 -1.589
O 1.653 -0.302 0.768
C -2.356 0.868 -5.179
C 1.639 -0.387 4.915
H -1.527 1.359 -5.672
H -0.284 0.557 4.803
C -0.851 0.035 -1.918
H -4.565 0.168 -5.300
C -2.222 0.396 -3.928
C 2.714 -0.887 4.184
H 3.515 -1.249 2.212
C 0.549 0.153 4.246
H -0.315 0.645 2.338
C 2.695 -0.860 2.798
C -0.998 0.510 -3.171

S/C=C/C=C/C=C\Oc1ccccc1, C12H12OS:

Rotational constants (GHz): 1.968, 0.150, 0.145

26
S/C=C/C=C/C=C\Oc1ccccc1
H -1.237 -2.605 0.793
C 0.825 -2.026 0.618
H -0.063 5.406 -3.447
H 0.152 1.448 -0.638
O 0.625 -0.669 0.680
C 0.072 -4.303 0.589
H -0.037 3.490 -1.995
C -0.216 -2.944 0.688
H -0.736 -5.019 0.641
H -1.987 3.370 0.423
C -1.024 0.956 1.112
H 2.923 -1.708 0.382
H 1.593 -5.794 0.331
C -0.818 3.856 -1.337
C -0.452 -0.222 1.393
H -2.162 5.429 -0.920
C -1.201 3.008 -0.233
C 2.137 -2.448 0.435
H -1.820 1.282 1.767
C -1.383 5.052 -1.572
H -0.761 -0.849 2.219
C 1.378 -4.739 0.411
H 3.428 -4.133 0.189
C -0.635 1.808 0.013
C 2.408 -3.805 0.329
S -1.009 6.157 -2.871

S/C=C/C=C\C=C\Oc1ccccc1, C12H12OS:

Rotational constants (GHz): 2.168, 0.149, 0.144

26
S/C=C/C=C\C=C\Oc1ccccc1
H 0.990 -2.823 5.351
H -1.604 0.103 3.570
O -0.539 0.058 1.266
H -0.103 2.125 -5.720
H -1.544 1.098 -3.219
C 1.367 -2.345 3.293
C -0.709 1.436 -3.821
H 1.409 1.842 -3.851
H 2.195 -3.034 3.200
C 0.365 0.419 0.310
C -0.923 1.782 -5.101
H 1.493 -1.704 1.242
H 1.391 0.519 0.645
C -0.082 -0.707 2.311
C 0.602 1.500 -3.213
C 0.901 1.175 -1.936
C -0.388 -1.354 4.600
H -1.074 0.563 -1.184
C -0.029 0.697 -0.938
C 0.984 -1.589 2.188
H 1.932 1.278 -1.619
C -0.776 -0.588 3.511
H -0.925 -1.260 5.534
S -2.440 1.755 -5.963
H -3.185 1.287 -4.955
C 0.689 -2.231 4.499

[SiH3]/C=C/C=C/C=C/[C@@H]1CO1, C8H12OSi:

Rotational constants (GHz): 9.021, 0.234, 0.232

22
[SiH3]/C=C/C=C/C=C/[C@@H]1CO1
H -1.649 -3.160 2.070
C 0.201 -0.074 0.045
C -0.484 -1.147 0.728
H 0.100 5.144 -3.255
H -1.198 2.265 -2.905
C -0.646 -2.942 2.420
H 0.876 3.593 -4.893
H 0.468 -2.744 4.311
C 0.352 1.730 -1.620
C -0.313 -3.296 3.803
H 1.081 -1.666 2.044
C -0.348 0.658 -0.945
C 0.064 -1.864 1.721
Si 0.767 3.839 -3.440
H 2.120 3.895 -2.851
H 1.217 0.144 0.359
O 0.131 -4.113 2.723
H -1.364 0.449 -1.264
C -0.175 2.483 -2.606
H -1.073 -3.740 4.434
H -1.497 -1.370 0.410
H 1.371 1.916 -1.290

[SiH3]/C=C/C=C/C=C/Cl, C6H9ClSi:

Rotational constants (GHz): 15.827, 0.285, 0.281

17
[SiH3]/C=C/C=C/C=C/Cl
C 0.432 0.290 -2.138
H 1.179 1.039 0.355
H 0.892 -0.988 -4.529
H 1.088 1.054 2.835
C 0.361 0.326 0.332
C -0.094 -0.121 -0.967
H -0.666 0.816 -4.604
Cl 0.243 0.430 5.476
H 1.251 1.003 -2.092
C -0.286 -0.091 3.924
H -1.104 -0.795 3.953
C -0.181 -0.099 1.491
Si -0.183 -0.309 -3.778
H -0.998 -0.811 1.461
H -0.914 -0.833 -0.967
H -1.291 -1.256 -3.543
C 0.271 0.345 2.789